Electron affinities of radicals (computed, isolated molecules, 298.15 K, ±0.02 eV):

{"radical": "CC(C)(C)c1nc2ccc([S])cc2[nH]1", "anion": "CC(C)(C)c1nc2ccc([S-])cc2[nH]1", "electron_affinity_ev": 2.237}
{"radical": "CC(C)(C)C1=Nc2ccc(S)cc2[N]1", "anion": "CC(C)(C)c1nc2ccc(S)cc2[n-]1", "electron_affinity_ev": 3.150}
{"radical": "[CH2]C(=O)CC=CN(C)C", "anion": "[CH2-]C(=O)CC=CN(C)C", "electron_affinity_ev": 1.835}
{"radical": "CC(=O)[CH]C=CN(C)C", "anion": "CC(=O)[CH-]C=CN(C)C", "electron_affinity_ev": 1.358}
{"radical": "[CH2]S(=O)(=O)COCOCB(O)O", "anion": "[CH2-]S(=O)(=O)COCOCB(O)O", "electron_affinity_ev": 2.772}
{"radical": "CS(=O)(=O)[CH]OCOCB(O)O", "anion": "CS(=O)(=O)[CH-]OCOCB(O)O", "electron_affinity_ev": 2.275}
{"radical": "CS(=O)(=O)COCOCB([O])O", "anion": "CS(=O)(=O)COCOCB([O-])O", "electron_affinity_ev": 3.267}
{"radical": "C=C[N]C(C=C)CCO", "anion": "C=C[N-]C(C=C)CCO", "electron_affinity_ev": 1.861}
{"radical": "C=CNC(C=C)CC[O]", "anion": "C=CNC(C=C)CC[O-]", "electron_affinity_ev": 2.433}
{"radical": "N#CC([O])(COC(F)(F)F)C1CCC1", "anion": "N#CC([O-])(COC(F)(F)F)C1CCC1", "electron_affinity_ev": 3.488}